## Calculated enthalpies of homolysis (gas phase, 298.15 K, some bonds left out, machine-learned potential, ±0.6 kcal/mol)

### Nc1cccc(CCl)c1

| bond | radicals formed | enthalpy of homolysis (kcal/mol) |
| --- | --- | --- |
| C-H | Nc1cc[c]c(CCl)c1 + hydrogen atom, [H] | 114.1 |
| C-H | Nc1[c]c(CCl)ccc1 + hydrogen atom, [H] | 113.7 |
| C-H | Nc1[c]ccc(CCl)c1 + hydrogen atom, [H] | 113.5 |
| C-H | Nc1c[c]cc(CCl)c1 + hydrogen atom, [H] | 112.7 |
| C-N | amino radical, [NH2] + ClCc1c[c]ccc1 | 104.5 |
| C-C | Nc1c[c]ccc1 + [CH2]Cl | 100.7 |
| N-H | [NH]c1cccc(CCl)c1 + hydrogen atom, [H] | 91.4 |
| C-H | Nc1cccc([CH]Cl)c1 + hydrogen atom, [H] | 86.2 |
| C-Cl | [CH2]c1cccc(N)c1 + chlorine atom, [Cl] | 71.9 |

### O=C(C1CCCCC1)n1cncn1

| bond | radicals formed | enthalpy of homolysis (kcal/mol) |
| --- | --- | --- |
| C-H | O=C(C1CCCCC1)n1[c]ncn1 + hydrogen atom, [H] | 119.5 |
| C-H | O=C(C1CCCCC1)n1cn[c]n1 + hydrogen atom, [H] | 118.7 |
| C-H | O=C(C1[CH]CCCC1)n1cncn1 + hydrogen atom, [H] | 99.8 |
| C-H | O=C(C1C[CH]CCC1)n1cncn1 + hydrogen atom, [H] | 99.3 |
| C-H | O=C(C1CC[CH]CC1)n1cncn1 + hydrogen atom, [H] | 99.3 |
| C-N | O=[C]C1CCCCC1 + C1=NC=N[N]1 | 97.6 |
| C-C | O=[C]n1cncn1 + [CH]1CCCCC1 | 93.8 |
| C-H | O=C([C]1CCCCC1)n1cncn1 + hydrogen atom, [H] | 92.3 |

### Cc1ccc(C(O)Cl)cc1

| bond | radicals formed | enthalpy of homolysis (kcal/mol) |
| --- | --- | --- |
| C-H | Cc1c[c]c(C(O)Cl)cc1 + hydrogen atom, [H] | 113.0 |
| C-H | Cc1[c]cc(C(O)Cl)cc1 + hydrogen atom, [H] | 112.9 |
| O-H | Cc1ccc(C([O])Cl)cc1 + hydrogen atom, [H] | 106.2 |
| C-C | methyl radical, [CH3] + OC(Cl)c1cc[c]cc1 | 103.6 |
| C-C | Cc1cc[c]cc1 + O[CH]Cl | 99.5 |
| C-H | [CH2]c1ccc(C(O)Cl)cc1 + hydrogen atom, [H] | 89.3 |
| C-H | Cc1ccc([C](O)Cl)cc1 + hydrogen atom, [H] | 85.5 |
| C-O | Cc1ccc([CH]Cl)cc1 + hydroxyl radical, [OH] | 83.8 |
| C-Cl | Cc1ccc([CH]O)cc1 + chlorine atom, [Cl] | 71.3 |

### CN(C)c1csc(S(C)(=O)=O)n1

| bond | radicals formed | enthalpy of homolysis (kcal/mol) |
| --- | --- | --- |
| C-H | CN(C)c1[c]sc(S(C)(=O)=O)n1 + hydrogen atom, [H] | 113.0 |
| C-H | [CH2]S(=O)(=O)c1nc(N(C)C)cs1 + hydrogen atom, [H] | 104.5 |
| C-N | C[N]C + CS(=O)(=O)c1n[c]cs1 | 101.5 |
| C-H | [CH2]N(C)c1csc(S(C)(=O)=O)n1 + hydrogen atom, [H] | 92.1 |
| C-S | CN(C)c1cs[c]n1 + C[S](=O)=O | 78.5 |
| C-S | CN(C)c1csc([S](=O)=O)n1 + methyl radical, [CH3] | 73.4 |
| C-N | methyl radical, [CH3] + C[N]c1csc(S(C)(=O)=O)n1 | 72.0 |

### O=[N+]([O-])CNS(=O)(=O)c1cccc(Cl)c1

| bond | radicals formed | enthalpy of homolysis (kcal/mol) |
| --- | --- | --- |
| C-H | O=[N+]([O-])CNS(=O)(=O)c1[c]c(Cl)ccc1 + hydrogen atom, [H] | 116.4 |
| C-H | O=[N+]([O-])CNS(=O)(=O)c1[c]ccc(Cl)c1 + hydrogen atom, [H] | 115.3 |
| C-H | O=[N+]([O-])CNS(=O)(=O)c1cc[c]c(Cl)c1 + hydrogen atom, [H] | 115.0 |
| C-H | O=[N+]([O-])CNS(=O)(=O)c1c[c]cc(Cl)c1 + hydrogen atom, [H] | 113.7 |
| N-H | O=[N+]([O-])C[N]S(=O)(=O)c1cccc(Cl)c1 + hydrogen atom, [H] | 107.4 |
| C-Cl | O=[N+]([O-])CNS(=O)(=O)c1c[c]ccc1 + chlorine atom, [Cl] | 96.6 |
| C-H | O=[N+]([O-])[CH]NS(=O)(=O)c1cccc(Cl)c1 + hydrogen atom, [H] | 90.8 |
| C-N | [CH2][N+](=O)[O-] + [NH]S(=O)(=O)c1cccc(Cl)c1 | 90.6 |
| C-S | O=[N+]([O-])CN[S](=O)=O + Clc1c[c]ccc1 | 86.1 |
| N-S | [NH]C[N+](=O)[O-] + O=[S](=O)c1cccc(Cl)c1 | 73.8 |
| C-N | O=[N+][O-] + [CH2]NS(=O)(=O)c1cccc(Cl)c1 | 57.1 |

### CSc1cc(C(=O)O)oc1[N+](=O)[O-]

| bond | radicals formed | enthalpy of homolysis (kcal/mol) |
| --- | --- | --- |
| C-H | CSc1[c]c(C(=O)O)oc1[N+](=O)[O-] + hydrogen atom, [H] | 121.1 |
| O-H | CSc1cc(C([O])=O)oc1[N+](=O)[O-] + hydrogen atom, [H] | 111.6 |
| C-C | CSc1c[c]oc1[N+](=O)[O-] + O=[C]O | 110.9 |
| C-O | CSc1cc([C]=O)oc1[N+](=O)[O-] + hydroxyl radical, [OH] | 109.5 |
| C-H | [CH2]Sc1cc(C(=O)O)oc1[N+](=O)[O-] + hydrogen atom, [H] | 95.7 |
| C-S | C[S] + O=C(O)c1c[c]c([N+](=O)[O-])o1 | 95.5 |
| C-S | methyl radical, [CH3] + O=C(O)c1cc([S])c([N+](=O)[O-])o1 | 72.9 |